# Calculated bonds broken and formed (gas phase, 298.15 K, bond dissociation enthalpies in kJ/mol, ±3 kJ/mol)

CC(=O)NC1CC(c2ccccc2)C(=O)O1 + [H][H] -> C + O=CNC1CC(c2ccccc2)C(=O)O1
Broken: C-C in CC(=O)NC1CC(c2ccccc2)C(=O)O1 374.2, H-H in [H][H] 435.4
Formed: C-H in C 438.0, C-H in O=CNC1CC(c2ccccc2)C(=O)O1 394.1
ΔH = 809.6 - 832.1 = -22.5 kJ/mol